Calculated reaction energies (isolated molecules, 298.15 K, ±0.03 eV):

reaction: reaction enthalpy (eV); Gibbs energy of reaction (eV)
CON1CCC(C)C1 + chlorine, ClCl → CON1CC(C)CC1Cl + hydrogen chloride, Cl: -1.438; -1.405
CCCC(=NO)Oc1ccccc1 + chlorine, ClCl → CCCC(=NO)Oc1cccc(Cl)c1 + hydrogen chloride, Cl: -1.265; -1.234
C=CC(N)C(=O)OCC#N + hydrogen bromide, Br → N#CCOC(=O)C(N)CCBr: -0.800; -0.333
O=CCOC(F)(F)F + methane, C → formaldehyde, C=O + CCOC(F)(F)F: 0.228; 0.197
CP(C)(=O)c1cccc(Br)c1 + nitric acid, O[N+](=O)[O-] → CP(C)(=O)c1cc(Br)cc([N+](=O)[O-])c1 + water, O: -1.234; -1.170
OCCOB(O)c1ccnnn1 + chlorine, ClCl → OCCOB(O)c1cc(Cl)nnn1 + hydrogen chloride, Cl: -1.222; -1.215
O=[N+]([O-])c1nnc(F)o1 + 3 hydrogen, [H][H] → Nc1nnc(F)o1 + 2 water, O: -5.636; -5.486
CCOC(=O)c1cccc(S)c1 + nitric acid, O[N+](=O)[O-] → CCOC(=O)c1cc(S)cc([N+](=O)[O-])c1 + water, O: -1.261; -1.199
CC(=O)CSCC1CC1 + chlorine, ClCl → CC(=O)CSCC1(Cl)CC1 + hydrogen chloride, Cl: -1.276; -1.236
CP(COCC1CNCNC1)c1cnsc1 + chlorine, ClCl → CP(COCC1CNCNC1)c1csnc1Cl + hydrogen chloride, Cl: -1.275; -1.240
CC=NCC(=O)O + methane, C → C=NCC(=O)O + ethane, CC: 0.400; 0.378
CC(=O)NCC(=O)C=CCC#N + 1,3-butadiene, C=CC=C → CC(=O)NCC(=O)C1CC=CCC1CC#N: -1.808; -1.107